# Conformers of C1CC[C@H]2[C@H](C1)CCS[C@@H]1CCCC[C@H]21 (computed, gas phase, atoms numbered as in the SMILES, hydrogens last, ±0.1 kcal/mol)

{"conformer": "1", "shape": "differs in other angles", "relative_energy_kcal_per_mol": 0.00}
{"conformer": "2", "shape": "differs in other angles", "relative_energy_kcal_per_mol": 4.62}
{"conformer": "3", "shape": "differs in other angles", "relative_energy_kcal_per_mol": 6.16}
{"conformer": "4", "shape": "differs in other angles", "relative_energy_kcal_per_mol": 6.58}